## Isomers of C7H12O3 (computed, isolated molecules, 298.15 K, machine-learned potential, ±0.5 kcal/mol)

isomer: enthalpy above the lowest of these (kcal/mol)
O=CCC(O)(O)C1CCC1: 32.3
COC[C@H]1C[C@@H]1C(=O)OC: 40.7
CC(=O)OC[C@H](C)CC=O: 11.0
C=C[C@H](COC)O/C=C\O: 66.6
COC(=O)CC(=O)C(C)C: 10.0
C=C[C@H](CCO)OC(C)=O: 21.4
O=C[C@H](O)[C@H](O)CC1CC1: 43.6
CCC(=O)CCC(=O)OC: 6.6
C=C(C)C[C@H](O)CC(=O)O: 10.6
CCC[C@H](C(C)=O)C(=O)O: 0.0
CC(=O)CO/C=C/CCO: 42.8
O=C1CC[C@H](CO)C[C@@H]1O: 14.1